**Calculated bond dissociation enthalpies of C1CC1CSCC1CC1 (isolated molecules, 298.15 K, ±0.02 eV)**

bond	radicals formed	bond dissociation enthalpy (eV)
C-S	[CH2]C1CC1 + [S]CC1CC1	3.069
C-C	[CH]1CC1 + [CH2]SCC1CC1	3.948
C-H	[CH](SCC1CC1)C1CC1 + hydrogen atom ([H])	3.986
C-H	C1C[C]1CSCC1CC1 + hydrogen atom ([H])	4.584
C-H	[CH]1CC1CSCC1CC1 + hydrogen atom ([H])	4.716